**Conformers of CP(C)N(O)[C@]1(S)[C@H](Cl)[C@H](C(O)(F)F)NCC[C@@]1(O)Br, calculated (gas phase, atoms numbered as in the SMILES, hydrogens last, ±0.4 kJ/mol)**

| conformer | shape | energy above the lowest (kJ/mol) |
| --- | --- | --- |
| 1 | C1-P2-N4-O5 -71°; P2-N4-O5-H27 134°; P2-N4-C6-S7 -156°; N4-C6-S7-H28 66°; C8-C10-C11-O12 -80° | 0.00 |
| 2 | C1-P2-N4-O5 -64°; P2-N4-O5-H27 143°; P2-N4-C6-S7 77°; N4-C6-S7-H28 45°; C8-C10-C11-O12 40° | 0.03 |
| 3 | C1-P2-N4-O5 61°; P2-N4-O5-H27 -115°; P2-N4-C6-S7 65°; N4-C6-S7-H28 -61°; C8-C10-C11-O12 43°; hydrogen bond O19-H···O5 1.81 Å | 5.49 |
| 4 | C1-P2-N4-O5 -63°; P2-N4-O5-H27 131°; P2-N4-C6-S7 -47°; N4-C6-S7-H28 -18°; C8-C10-C11-O12 43° | 5.87 |
| 5 | C1-P2-N4-O5 -71°; P2-N4-O5-H27 137°; P2-N4-C6-S7 -157°; N4-C6-S7-H28 63°; C8-C10-C11-O12 -81° | 8.41 |